**Vibrations of C(#Cn1ncnn1)c1ncc2nnnc(Nc3ncno3)c2n1, C10H4N12O (calculated, gas phase, harmonic)**

Frequencies (harmonic, cm-1): 23, 25, 29, 39, 48, 83, 96, 140, 147, 174, 204, 236, 254, 313, 333, 343, 414, 425, 441, 512, 533, 556, 557, 605, 628, 631, 651, 672, 674, 708, 755, 767, 775, 793, 802, 844, 889, 900, 920, 927, 950, 972, 977, 987, 1023, 1025, 1032, 1127, 1137, 1147, 1194, 1222, 1248, 1272, 1275, 1283, 1310, 1340, 1366, 1396, 1414, 1440, 1493, 1504, 1528, 1554, 1577, 1624, 1636, 1677, 2341, 3190, 3273, 3300, 3572
Zero-point energy: 104.7 kcal/mol
Entropy at 298.15 K (vibrations below 60 cm^-1 counted as 60): 569.7 J/(mol K)
Rotational constants (GHz): 0.416, 0.116, 0.091